Interaction energies, computed (gas phase, molecules kept rigid in the shapes that they have in contact, zero with the same shapes far apart, from a machine-learned potential, ±0.1 kcal/mol):

C/N=N/CCO and C#N, O···H:

distance (Å)	interaction energy (kcal/mol)
1.57	-2.7
1.77	-6.0
1.97	-6.7
2.17	-6.3
2.37	-5.6
2.67	-4.4
2.97	-3.4
3.47	-2.2
3.97	-1.6
4.97	-0.8
5.97	-0.5
7.97	-0.2

c1cc[nH+]cc1 and C=O, H···O:

distance (Å)	interaction energy (kcal/mol)
1.37	-8.3
1.57	-15.2
1.77	-16.7
1.97	-15.9
2.17	-14.4
2.47	-11.9
2.77	-9.8
3.27	-7.3
3.77	-5.7
4.77	-3.8
5.77	-2.7
7.77	-1.6

BCP(C)C and c1ccncc1, P···C:

distance (Å)	interaction energy (kcal/mol)
3.17	-2.3
3.37	-4.3
3.57	-4.7
3.77	-4.5
3.97	-3.9
4.27	-3.1
4.57	-2.3
5.07	-1.4
5.57	-0.9
6.57	-0.4
7.57	-0.2
9.57	-0.1

C=CC/C=C/Br and Fc1ccccc1, Br···C:

distance (Å)	interaction energy (kcal/mol)
3.34	-2.6
3.54	-4.3
3.74	-4.7
3.94	-4.5
4.14	-4.0
4.44	-3.2
4.74	-2.5
5.24	-1.6
5.74	-1.0
6.74	-0.4
7.74	-0.2
9.74	-0.1